# Proton affinities (computed, isolated molecules, 298.15 K, ±2 kJ/mol)

## C#CCC(=O)C(=O)Cc1ccc(OC)cc1

ion formed: atom | proton affinity (kJ/mol)
C#CCC(=O)C(=[OH+])Cc1ccc(OC)cc1: O | 837
C#CCC(=[OH+])C(=O)Cc1ccc(OC)cc1: O | 817
C#CCC(=O)C(=O)Cc1ccc([OH+]C)cc1: O | 780

## C#CC=CCOC(C=C)S(C)(=O)=O

C#CC=CCOC(C=C)S(C)(=O)=[OH+]: O | 842
C#CC=CC[OH+]C(C=C)S(C)(=O)=O: O | 818

## CC(=O)C(N)C(=O)OCC(N)=O

CC(=O)C([NH3+])C(=O)OCC(N)=O: N | 945

## CC(=O)OCNC(=O)OCO

CC(=O)OCNC(=[OH+])OCO: O | 883
CC(=O)OCNC(=O)OC[OH2+]: O | 818
CC(=O)OCNC(=O)[OH+]CO: O | 748

## C[Si](C)(C)c1ccsn1

C[Si](C)(C)c1ccs[nH+]1: N | 924

## CCCC(=O)C=CCF

CCCC(=[OH+])C=CCF: O | 853

## O=C(O)CNC(=O)NCO

O=C(O)CNC(=[OH+])NCO: O | 901

## O=Cc1cscc1Cc1ccccc1

[OH+]=Cc1cscc1Cc1ccccc1: O | 881

## NC(C=O)C(=O)O

[NH3+]C(C=O)C(=O)O: N | 880
NC(C=O)C(O)=[OH+]: O | 815

## COC(C)N=O

C[OH+]C(C)N=O: O | 789

## COCC=CC(O)c1ccncc1

COCC=CC(O)c1cc[nH+]cc1: N | 970
C[OH+]CC=CC(O)c1ccncc1: O | 821